Conformers of CC(=O)Nc1ncc(Cc2cccc(S(=O)(=O)c3nn[nH]n3)c2)[nH]1 (computed, isolated molecules, atoms numbered as in the SMILES, hydrogens last, from a machine-learned potential, ±0.1 kcal/mol)

| conformer | shape | relative energy (kcal/mol) |
| --- | --- | --- |
| 1 | C1-C2-N4-C5 -180°; C2-N4-C5-N6 -178°; C7-C8-C9-C10 117°; C8-C9-C10-C11 -43°; C13-C14-S15-O16 -14°; hydrogen bond N24-H···O3 2.05 Å | 0.00 |
| 2 | C1-C2-N4-C5 -178°; C2-N4-C5-N6 179°; C7-C8-C9-C10 -122°; C8-C9-C10-C11 -108°; C13-C14-S15-O16 -150°; hydrogen bond N24-H···O3 2.04 Å | 0.43 |
| 3 | C1-C2-N4-C5 179°; C2-N4-C5-N6 -179°; C7-C8-C9-C10 118°; C8-C9-C10-C11 143°; C13-C14-S15-O16 -156°; hydrogen bond N24-H···O3 2.04 Å | 0.53 |
| 4 | C1-C2-N4-C5 178°; C2-N4-C5-N6 -178°; C7-C8-C9-C10 2°; C8-C9-C10-C11 92°; C13-C14-S15-O16 157°; hydrogen bond N24-H···O3 2.04 Å | 0.59 |
| 5 | C1-C2-N4-C5 -179°; C2-N4-C5-N6 180°; C7-C8-C9-C10 -122°; C8-C9-C10-C11 -110°; C13-C14-S15-O16 29°; hydrogen bond N24-H···O3 2.04 Å | 0.69 |